Reaction enthalpies from bond strengths, computed (isolated molecules, 298.15 K, bond dissociation enthalpies in kcal/mol, ±0.6 kcal/mol)

CCc1cccc(C(=O)CS)c1 + OO -> O=C(CS)c1cccc(O)c1 + CCO
Broken: C-C in CCc1cccc(C(=O)CS)c1 102.6, O-O in OO 50.1
Formed: C-O in O=C(CS)c1cccc(O)c1 112.0, C-O in CCO 93.9
ΔH = 152.7 - 205.9 = -53.2 kcal/mol